Relaxed molecules, calculated positions (Å). Atoms in the order of the SMILES, hydrogens last

28
C9H16N2O
C -1.365 2.342 0.579
C -0.393 1.456 0.790
C -0.640 -0.023 0.923
C -0.257 -0.554 2.300
C 1.212 -0.459 2.650
C 1.575 -0.810 4.068
O 2.055 -0.133 1.840
N 0.028 -0.811 -0.108
C -0.451 -0.660 -1.408
C 0.282 -0.691 -2.526
C -0.325 -0.629 -3.888
N 0.195 0.528 -4.621
H -2.400 2.031 0.504
H -1.157 3.397 0.471
H 0.640 1.778 0.848
H -1.714 -0.192 0.800
H -0.825 -0.033 3.074
H -0.533 -1.611 2.367
H 1.188 -1.797 4.322
H 2.653 -0.789 4.192
H 1.110 -0.098 4.751
H 1.033 -0.722 -0.041
H -1.531 -0.566 -1.472
H 1.364 -0.755 -2.470
H -0.056 -1.517 -4.462
H -1.419 -0.632 -3.788
H -0.074 1.380 -4.145
H -0.198 0.567 -5.551

Bonds of each atom but hydrogen, with their lengths:
C1: C2 1.332, H13 1.083, H14 1.081
C2: C1 1.332, C3 1.505, H15 1.084
C3: C2 1.505, C4 1.525, N8 1.459, H16 1.094
C4: C3 1.525, C5 1.513, H17 1.092, H18 1.094
C5: C4 1.513, C6 1.505, O7 1.214
C6: C5 1.505, H19 1.090, H20 1.085, H21 1.091
O7: C5 1.214
N8: C3 1.459, C9 1.394, H22 1.011
C9: N8 1.394, C10 1.337, H23 1.086
C10: C9 1.337, C11 1.492, H24 1.085
C11: C10 1.492, N12 1.465, H25 1.091, H26 1.099
N12: C11 1.465, H27 1.012, H28 1.010

Double bonds: C1=C2, C5=O7, C9=C10

C3 [C@H]: H16, C4, N8 anticlockwise seen from C2
C9=C10 E: N8 and C11 on opposite sides

SMILES: C=C[C@H](CC(C)=O)N/C=C/CN


21
C8H10FNO
C 2.545 -0.981 1.125
C 1.779 -0.110 0.471
C 2.220 1.280 0.086
C 3.606 1.569 0.442
N 4.705 1.780 0.732
C 0.396 -0.464 0.026
O -0.487 0.561 0.470
C -1.780 0.426 0.105
C -2.338 -0.573 -0.584
C -3.791 -0.545 -0.885
F -4.000 -0.377 -2.255
H 3.562 -0.746 1.403
H 2.163 -1.957 1.387
H 2.100 1.424 -0.991
H 1.573 2.012 0.568
H 0.347 -0.522 -1.067
H 0.093 -1.427 0.441
H -2.365 1.263 0.461
H -1.766 -1.414 -0.949
H -4.282 0.283 -0.375
H -4.282 -1.477 -0.612

Bonds of each atom but hydrogen, with their lengths:
C1: C2 1.332, H12 1.080, H13 1.080
C2: C1 1.332, C3 1.508, C6 1.495
C3: C2 1.508, C4 1.460, H14 1.093, H15 1.089
C4: C3 1.460, N5 1.156
N5: C4 1.156
C6: C2 1.495, O7 1.424, H16 1.096, H17 1.092
O7: C6 1.424, C8 1.350
C8: O7 1.350, C9 1.336, H18 1.081
C9: C8 1.336, C10 1.484, H19 1.081
C10: C9 1.484, F11 1.396, H20 1.089, H21 1.088
F11: C10 1.396

Double bonds: C1=C2, C8=C9
Triple bond: C4#N5

C8=C9 E: O7 and C10 on opposite sides

SMILES: C=C(CC#N)CO/C=C/CF